# Vibrations, calculated (gas phase, harmonic)

## O=C1N[C@H]([C@@H]2CO2)[C@@H]1c1ccncc1, C10H10N2O2

Frequencies (harmonic, cm-1): 27, 51, 54, 83, 129, 183, 251, 277, 312, 381, 383, 398, 475, 496, 536, 626, 676, 708, 749, 782, 804, 830, 866, 891, 895, 940, 957, 984, 999, 1007, 1011, 1032, 1094, 1099, 1110, 1143, 1160, 1167, 1184, 1201, 1231, 1244, 1266, 1278, 1286, 1328, 1339, 1370, 1388, 1445, 1473, 1533, 1535, 1605, 1648, 1854, 3070, 3091, 3113, 3144, 3169, 3176, 3187, 3206, 3211, 3623
Zero-point energy: 495 kJ/mol
Entropy at 298.15 K (vibrations below 60 cm^-1 counted as 60): 456.4 J/(mol K)
Rotational constants (GHz): 0.930, 0.610, 0.417

## OCc1[nH]cc2ccccc12, C9H9NO

Frequencies (harmonic, cm-1): 38, 112, 204, 208, 245, 352, 364, 431, 473, 558, 565, 577, 623, 659, 699, 743, 757, 764, 775, 846, 906, 960, 963, 983, 1008, 1019, 1085, 1121, 1159, 1176, 1207, 1256, 1260, 1340, 1358, 1399, 1408, 1426, 1463, 1494, 1513, 1525, 1580, 1588, 1681, 3041, 3088, 3175, 3181, 3193, 3205, 3272, 3654, 3828
Zero-point energy: 428 kJ/mol
Entropy at 298.15 K (vibrations below 60 cm^-1 counted as 60): 389.7 J/(mol K)
Rotational constants (GHz): 2.420, 0.823, 0.634

## CC(=O)OC[C@H](N=O)B(O)O, C4H8BNO5

Frequencies (harmonic, cm-1): 44, 48, 55, 78, 85, 132, 163, 216, 283, 301, 357, 393, 445, 487, 557, 597, 613, 638, 660, 685, 833, 857, 880, 1000, 1018, 1037, 1045, 1074, 1076, 1131, 1150, 1261, 1297, 1342, 1368, 1407, 1429, 1459, 1479, 1482, 1488, 1597, 1794, 3034, 3067, 3102, 3142, 3163, 3183, 3839, 3846
Zero-point energy: 369 kJ/mol
Entropy at 298.15 K (vibrations below 60 cm^-1 counted as 60): 462.5 J/(mol K)
Rotational constants (GHz): 1.829, 0.659, 0.546

## O=C(O)[C@H]1CC[C@H](Cl)[C@H]([C@@H](O)c2ccc(/C=C\C(F)(F)F)cn2)N1, C15H16ClF3N2O3

Frequencies (harmonic, cm-1): 14, 30, 32, 41, 52, 56, 77, 86, 107, 122, 138, 148, 178, 185, 232, 247, 266, 292, 305, 327, 339, 358, 399, 406, 417, 491, 501, 509, 523, 528, 545, 564, 579, 587, 596, 625, 634, 654, 659, 695, 744, 746, 753, 788, 798, 820, 858, 861, 868, 895, 914, 943, 969, 972, 993, 1000, 1007, 1048, 1061, 1096, 1111, 1127, 1142, 1152, 1163, 1172, 1174, 1190, 1216, 1228, 1231, 1247, 1257, 1269, 1273, 1293, 1305, 1310, 1317, 1320, 1344, 1352, 1361, 1371, 1384, 1385, 1415, 1420, 1452, 1464, 1484, 1504, 1518, 1529, 1607, 1650, 1709, 1810, 2934, 3037, 3053, 3058, 3082, 3103, 3119, 3147, 3156, 3182, 3199, 3210, 3213, 3516, 3697, 3771
Zero-point energy: 804 kJ/mol
Entropy at 298.15 K (vibrations below 60 cm^-1 counted as 60): 654.5 J/(mol K)
Rotational constants (GHz): 0.431, 0.093, 0.083

## O=C(O)[C@H]1CC[C@@H](Cl)[C@H]([C@H](O)c2ccc(/C=C/C(F)(F)F)cn2)N1, C15H16ClF3N2O3

Frequencies (harmonic, cm-1): 12, 27, 40, 48, 64, 70, 82, 92, 103, 132, 140, 171, 181, 192, 212, 274, 275, 310, 320, 354, 361, 383, 397, 403, 417, 432, 449, 480, 494, 523, 540, 568, 572, 576, 591, 616, 658, 701, 706, 759, 764, 787, 826, 833, 850, 860, 864, 871, 883, 889, 898, 913, 953, 975, 996, 1005, 1008, 1019, 1052, 1079, 1104, 1125, 1139, 1153, 1172, 1180, 1185, 1208, 1224, 1239, 1242, 1246, 1257, 1285, 1286, 1300, 1313, 1314, 1334, 1339, 1342, 1348, 1356, 1368, 1378, 1388, 1392, 1412, 1423, 1446, 1484, 1502, 1508, 1532, 1609, 1650, 1725, 1815, 2996, 3043, 3054, 3065, 3080, 3101, 3114, 3133, 3167, 3179, 3192, 3204, 3215, 3470, 3531, 3749
Zero-point energy: 805 kJ/mol
Entropy at 298.15 K (vibrations below 60 cm^-1 counted as 60): 648.5 J/(mol K)
Rotational constants (GHz): 0.448, 0.081, 0.073